## Geometry and vibrations, calculated (isolated molecules, Å, at the energy minimum)

### CNc1c(P(C)C)ccc(Sc2ncco2)c1NO, C12H16N3O2PS

35
CNc1c(P(C)C)ccc(Sc2ncco2)c1NO
C -3.3500 1.3216 2.3393
H -1.4685 3.0934 3.9813
C 0.2830 -0.5322 -0.6403
H -2.6220 1.3486 -1.4969
H -1.0596 -0.5602 2.9869
C 2.5358 -2.5332 -1.3344
C -0.8828 0.5984 1.1807
C 3.9231 -2.0880 -2.8730
O 3.4824 -1.7746 -0.7416
H 0.8843 -1.9539 -3.0883
N 2.7447 -2.7670 -2.5933
H -1.0068 1.3845 4.0583
H -1.4494 0.5989 -2.5866
C -0.9629 2.2876 3.4496
C -1.6518 1.4838 -1.9865
N 0.8854 -0.4619 -1.9156
H -3.1986 0.4633 2.9943
P -1.7630 2.0794 1.8108
H -1.7051 2.3471 -2.6459
H -3.9094 1.0026 1.4614
C 0.4484 -1.6576 0.1699
C -0.6960 -0.5417 1.9678
H 0.7710 0.4817 -2.2654
H 0.0788 2.5719 3.3106
H 4.3597 -2.0858 -3.8545
O 0.2055 -1.3002 -2.8608
H 5.1887 -0.8527 -1.4984
C -0.0516 -1.6614 1.4719
H -3.9393 2.0717 2.8664
H 0.0955 -2.5325 2.0954
H -0.7735 2.5169 -0.4730
S 1.2148 -3.1525 -0.3863
N -0.5649 1.6905 -1.0192
C -0.3993 0.5918 -0.1365
C 4.3536 -1.4783 -1.7481

Vibrational wavenumbers, cm⁻¹: 24, 37, 56, 70, 86, 98, 108, 144, 164, 171, 182, 198, 202, 208, 224, 246, 263, 283, 304, 320, 336, 364, 391, 420, 459, 502, 538, 577, 598, 606, 627, 641, 681, 696, 715, 728, 769, 797, 818, 824, 831, 868, 872, 890, 898, 921, 928, 942, 961, 965, 972, 1055, 1072, 1104, 1130, 1157, 1159, 1161, 1164, 1204, 1214, 1246, 1261, 1304, 1318, 1332, 1363, 1409, 1438, 1461, 1464, 1467, 1472, 1477, 1479, 1500, 1507, 1511, 1517, 1536, 1572, 1600, 1626, 2998, 3030, 3033, 3096, 3118, 3119, 3130, 3132, 3140, 3174, 3196, 3276, 3306, 3514, 3520, 3657
Zero-point energy: 171.9 kcal/mol
Entropy at 298.15 K (vibrations below 60 cm^-1 counted as 60): 601.2 J/(mol K)
Rotational constants (GHz): 0.660, 0.185, 0.170

### CNc1c(P(C)C)ccc2c1[C@H](NO)[C@H](C)C[C@@]2(C(C)=O)P(C)C, C18H30N2O2P2

54
CNc1c(P(C)C)ccc2c1[C@H](NO)[C@H](C)C[C@@]2(C(C)=O)P(C)C
H 0.7978 3.6360 1.8079
C 2.8704 0.2108 -0.2676
H -3.2043 -0.4855 0.8554
N 1.9424 -1.2877 -2.0404
C -4.5738 1.1567 -1.1913
H 1.1882 -1.2888 -2.7221
H 0.0922 2.5911 4.1425
H 1.3730 -3.3996 2.8730
H -5.3411 -1.6405 -2.1253
H 0.4015 2.0914 -2.6293
H -4.1093 2.1406 -1.2343
P -3.5138 -0.0594 -2.0688
C -2.2171 -0.3479 0.4322
H 2.7229 -1.6056 0.8462
H -0.2109 1.7475 -4.2499
C 0.8552 2.6617 1.3199
H 0.1786 0.8664 4.5158
H 3.4856 -0.2859 1.7345
H -1.2645 -0.5290 2.3293
H 2.4175 -2.9852 -1.3476
C 1.2137 -1.2807 2.8004
H -1.3574 -0.1232 -3.3512
H 0.8386 -2.7865 1.2749
C -4.3824 -1.6100 -1.6075
H -0.8683 1.4549 3.1922
H -4.5582 -1.6892 -0.5345
H -5.5362 1.2111 -1.6997
C 0.3567 -0.0494 -0.6121
O 1.5347 -1.0755 3.9514
N -0.5499 0.2271 -2.8485
H 1.7853 0.7093 -2.0231
C 1.7346 -0.0637 -1.2544
H -3.7912 -2.4642 -1.9335
H 4.3672 -1.1563 -1.0322
P 1.5279 1.4952 2.5824
H 2.8344 1.2805 -0.0473
C 4.2361 -0.0877 -0.8690
C 0.0813 1.5893 3.7111
H -0.2675 -2.8003 2.6482
C 2.6775 -0.5332 1.0438
H -0.1413 2.3834 0.9736
H -4.7398 0.8875 -0.1480
C 0.7718 -2.6576 2.3529
H -1.3296 2.2141 -2.9502
C -0.7736 0.0201 -1.4528
O 1.6444 -2.4335 -1.2086
H 4.3595 0.4071 -1.8321
C -1.1198 -0.3729 1.2684
H 5.0228 0.2577 -0.1985
C 0.1797 -0.2231 0.7627
C -0.4214 1.6492 -3.1871
C 1.3334 -0.1974 1.7283
H 1.5160 2.7630 0.4620
C -2.0696 -0.1322 -0.9422

Vibrational wavenumbers, cm⁻¹: 27, 39, 45, 50, 67, 86, 96, 105, 114, 117, 122, 145, 149, 152, 175, 180, 189, 198, 206, 216, 220, 229, 234, 240, 250, 255, 278, 290, 299, 312, 321, 337, 346, 354, 362, 373, 387, 405, 428, 444, 532, 547, 557, 578, 602, 627, 662, 668, 691, 692, 715, 727, 736, 791, 795, 824, 828, 830, 841, 853, 867, 881, 890, 892, 910, 920, 923, 937, 962, 971, 973, 982, 1003, 1025, 1026, 1032, 1070, 1081, 1117, 1135, 1142, 1161, 1166, 1175, 1200, 1218, 1237, 1239, 1255, 1285, 1308, 1312, 1318, 1320, 1328, 1332, 1338, 1351, 1362, 1385, 1394, 1405, 1414, 1423, 1461, 1464, 1466, 1467, 1468, 1470, 1476, 1477, 1478, 1478, 1488, 1490, 1490, 1497, 1498, 1500, 1508, 1514, 1532, 1598, 1634, 1750, 2995, 3025, 3029, 3031, 3032, 3037, 3041, 3047, 3049, 3068, 3090, 3093, 3106, 3108, 3113, 3117, 3117, 3120, 3127, 3129, 3130, 3133, 3135, 3153, 3157, 3164, 3184, 3466, 3494, 3825
Zero-point energy: 287.5 kcal/mol
Entropy at 298.15 K (vibrations below 60 cm^-1 counted as 60): 749.3 J/(mol K)
Rotational constants (GHz): 0.291, 0.165, 0.141

### CNc1c(P(C)C)ccc2c1[C@H](NO)[C@@H](C)C[C@]2(C(C)=O)P(C)C, C18H30N2O2P2

54
CNc1c(P(C)C)ccc2c1[C@H](NO)[C@@H](C)C[C@]2(C(C)=O)P(C)C
C -1.2345 1.9089 -3.5332
H -1.2411 4.9680 -1.6798
H 2.5514 -0.5047 3.3028
H 3.0849 -0.1761 -1.6194
C -1.0456 1.6817 -0.6132
H -2.2109 -0.9492 -3.2425
H 1.8122 -2.4992 2.1757
H -1.8502 4.5699 -0.0708
C -1.9839 1.7983 0.6012
H -1.0297 -0.0044 2.6266
H -0.5594 -0.6737 -2.6424
H 5.7511 -2.3426 -0.5337
H -2.8580 2.3947 0.3405
C -1.2397 -0.3513 1.6080
N 1.1535 -1.7357 2.2571
C 1.1999 0.6901 -1.1629
H 3.8143 -4.4424 -0.0357
H -1.4583 2.3199 1.4113
H -2.5597 3.7755 -1.4729
H 2.1623 -4.0241 0.4254
O -1.7827 -2.3591 0.4984
C 2.2486 -0.1801 -0.9351
C 4.9037 -1.6691 -0.6588
H -3.7699 -0.3970 2.5774
H 1.2604 1.3718 -1.9952
H 4.5232 -1.7744 -1.6749
H -0.8214 -2.2144 2.1795
H 0.8455 -0.1205 3.5660
C 0.0787 0.7153 -0.3256
C 2.2591 -1.0077 0.1888
H -1.3419 2.9920 -3.5429
H 5.2570 -0.6504 -0.5067
C -1.6304 4.1657 -1.0596
P 3.6617 -2.1037 0.6155
C 3.0416 -3.6781 -0.1180
H -1.7040 1.5203 -4.4375
C -3.4995 0.5772 2.1757
H -1.8281 -1.2034 -1.5303
P -2.1239 1.1520 -2.1090
H 2.7702 -3.5459 -1.1657
C -0.5598 3.1023 -0.9204
H -0.1759 1.6519 -3.5578
H -4.3949 1.0537 1.7767
H -2.6551 -2.7543 0.5544
C -2.4352 0.4408 1.0966
H -3.1287 1.1935 2.9981
H -2.8609 -0.1089 0.2517
C 1.1510 -0.9707 1.0461
H 1.5370 -1.5639 4.3084
C 0.0192 -0.1803 0.7558
C -1.6187 -0.5857 -2.4011
N -1.6435 -1.7483 1.8035
C 1.5525 -0.9342 3.4213
O 0.6068 3.4098 -1.0175

Vibrational wavenumbers, cm⁻¹: 30, 37, 51, 60, 80, 90, 96, 100, 109, 119, 130, 145, 159, 172, 177, 202, 205, 209, 213, 219, 221, 228, 234, 250, 262, 270, 272, 285, 293, 312, 319, 338, 347, 365, 381, 383, 399, 415, 426, 440, 509, 542, 551, 574, 590, 622, 643, 669, 686, 692, 723, 724, 733, 753, 788, 819, 828, 833, 838, 846, 861, 884, 889, 898, 915, 918, 922, 938, 964, 968, 970, 977, 984, 1024, 1040, 1056, 1075, 1089, 1096, 1135, 1157, 1164, 1178, 1179, 1205, 1208, 1234, 1242, 1262, 1281, 1289, 1316, 1317, 1322, 1328, 1332, 1339, 1341, 1352, 1391, 1393, 1403, 1407, 1422, 1455, 1462, 1463, 1465, 1466, 1475, 1476, 1477, 1477, 1483, 1484, 1486, 1491, 1497, 1501, 1512, 1513, 1528, 1546, 1592, 1631, 1756, 2992, 3008, 3012, 3025, 3025, 3028, 3031, 3035, 3040, 3041, 3088, 3098, 3099, 3112, 3114, 3116, 3117, 3118, 3120, 3130, 3131, 3134, 3135, 3143, 3154, 3195, 3233, 3444, 3523, 3832
Zero-point energy: 287.6 kcal/mol
Entropy at 298.15 K (vibrations below 60 cm^-1 counted as 60): 743.0 J/(mol K)
Rotational constants (GHz): 0.301, 0.162, 0.135